Calculated conformers of O[C@@H]1CCC[C@H]1C1CC1 (gas phase, atoms numbered as in the SMILES, hydrogens last, machine-learned potential, ±0.4 kJ/mol):

| conformer | shape | relative energy (kJ/mol) |
| --- | --- | --- |
| 1 | H10-O1-C2-C3 174°; C5-C6-C7-C8 -156° | 0.00 |
| 2 | H10-O1-C2-C3 174°; C5-C6-C7-C8 -88° | 2.63 |
| 3 | H10-O1-C2-C3 172°; C5-C6-C7-C8 22° | 4.72 |
| 4 | H10-O1-C2-C3 -65°; C5-C6-C7-C8 83° | 7.08 |
| 5 | H10-O1-C2-C3 58°; C5-C6-C7-C8 -85° | 7.33 |